Computed positions (Å) and forces (meV/Å, ±9), one bond to hydrogen stretched or pressed. Atoms in the order of the SMILES, hydrogens last

molecule	bond	relaxed length (Å)	length (Å)	force on H, away from its neighbour (meV/Å)	energy above the relaxed shape (meV)
C=CCC(=O)C(=O)CCl	C1–H10	1.082	1.298	-4182	554

C=CCC(=O)C(=O)CCl

atom x y z Fx Fy Fz
C1 -1.993 -1.150 -0.839 846 1043 -3472
C2 -1.029 -1.491 0.014 119 84 -313
C3 0.436 -1.456 -0.328 39 -22 29
C4 1.061 -0.280 0.375 -22 2 -14
O5 1.740 -0.349 1.372 18 2 18
C6 0.818 1.100 -0.256 8 2 -39
O7 0.652 1.212 -1.446 0 -2 33
C8 0.870 2.280 0.683 -14 -14 13
Cl9 -0.552 2.174 1.752 4 0 -3
H10 -1.717 -0.782 -2.053 -880 -1182 3914
H11 -3.032 -1.170 -0.545 -27 61 -177
H12 -1.278 -1.778 1.028 -62 7 5
H13 0.945 -2.356 0.011 -6 11 1
H14 0.562 -1.333 -1.403 -28 -5 9
H15 0.812 3.203 0.120 -2 13 -14
H16 1.754 2.239 1.311 7 0 9